**Conformers, calculated (isolated molecules, atoms numbered as in the SMILES, hydrogens last, from a machine-learned potential, ±0.4 kJ/mol)**

Cc1cccc(CCC(C)C)c1

| conformer | shape | ΔE (kJ/mol) |
| --- | --- | --- |
| 1 | C5-C6-C7-C8 70°; C6-C7-C8-C9 60°; C7-C8-C9-C10 63° | 0.00 |
| 2 | C5-C6-C7-C8 108°; C6-C7-C8-C9 -60°; C7-C8-C9-C10 174° | 0.09 |
| 3 | C5-C6-C7-C8 87°; C6-C7-C8-C9 176°; C7-C8-C9-C10 62° | 1.14 |
| 4 | C5-C6-C7-C8 -92°; C6-C7-C8-C9 175°; C7-C8-C9-C10 63° | 1.16 |
| 5 | C5-C6-C7-C8 89°; C6-C7-C8-C9 -180°; C7-C8-C9-C10 -62° | 4.20 |

Cc1cccc(CCCc2ccccc2)c1

| conformer | shape | ΔE (kJ/mol) |
| --- | --- | --- |
| 1 | C5-C6-C7-C8 62°; C6-C7-C8-C9 61°; C7-C8-C9-C10 61°; C8-C9-C10-C11 62° | 0.00 |
| 2 | C5-C6-C7-C8 63°; C6-C7-C8-C9 59°; C7-C8-C9-C10 59°; C8-C9-C10-C11 -120° | 0.08 |
| 3 | C5-C6-C7-C8 116°; C6-C7-C8-C9 -61°; C7-C8-C9-C10 -62°; C8-C9-C10-C11 117° | 0.55 |
| 4 | C5-C6-C7-C8 -119°; C6-C7-C8-C9 58°; C7-C8-C9-C10 58°; C8-C9-C10-C11 59° | 0.93 |
| 5 | C5-C6-C7-C8 73°; C6-C7-C8-C9 62°; C7-C8-C9-C10 179°; C8-C9-C10-C11 89° | 2.49 |